## Computed bond lengths and angles (isolated molecules, atoms numbered as in the SMILES, hydrogens last)

### O=[N+]([O-])C[C@H]1CN[C@H]2c3snnc3OC[C@@H]2C1

bond	length (Å)
O1=N2	1.222
N2-O3	1.223
N2-C4	1.489
C4-C5	1.527
C5-C6	1.529
C6-N7	1.462
N7-C8	1.456
C8-C9	1.492
C9:S10	1.690
S10:N11	1.688
N11:N12	1.287
N12:C13	1.359
C13-O14	1.343
O14-C15	1.436
C15-C16	1.516
C16-C17	1.522
C17-C5	1.534
C16-C8	1.529
C13:C9	1.374

angle	value (degrees)
O1-N2-O3	125.2
O1-N2-C4	117.1
O3-N2-C4	117.6
N2-C4-C5	109.5
C4-C5-C6	108.6
C4-C5-C17	113.0
C6-C5-C17	110.1
C5-C6-N7	110.1
C6-N7-C8	109.7
N7-C8-C9	114.2
N7-C8-C16	108.7
C9-C8-C16	106.4
C8-C9-S10	131.5
C8-C9-C13	121.8

### O=[N+]([O-])C[C@H]1CN[C@@H]2c3snnc3OC[C@@H]2C1

bond	length (Å)
O1=N2	1.220
N2-O3	1.224
N2-C4	1.489
C4-C5	1.526
C5-C6	1.531
C6-N7	1.456
N7-C8	1.457
C8-C9	1.498
C9:S10	1.690
S10:N11	1.682
N11:N12	1.291
N12:C13	1.358
C13-O14	1.346
O14-C15	1.432
C15-C16	1.524
C16-C17	1.531
C17-C5	1.530
C16-C8	1.546
C13:C9	1.371

angle	value (degrees)
O1-N2-O3	125.3
O1-N2-C4	117.4
O3-N2-C4	117.2
N2-C4-C5	109.7
C4-C5-C6	112.9
C4-C5-C17	109.6
C6-C5-C17	109.1
C5-C6-N7	114.0
C6-N7-C8	113.7
N7-C8-C9	110.5
N7-C8-C16	115.6
C9-C8-C16	106.3
C8-C9-S10	129.4
C8-C9-C13	124.0

### O=[N+]([O-])CCCS(=O)(=O)[C@H]1C[C@H](S)C[C@H]1O[C@@H]1CO1

bond	length (Å)
O1=N2	1.222
N2-O3	1.220
N2-C4	1.500
C4-C5	1.514
C5-C6	1.527
C6-S7	1.779
S7=O8	1.440
S7=O9	1.437
S7-C10	1.793
C10-C11	1.532
C11-C12	1.539
C12-S13	1.814
C12-C14	1.544
C14-C15	1.534
C15-O16	1.419
O16-C17	1.379
C17-C18	1.450
C18-O19	1.447
C15-C10	1.530
O19-C17	1.408

angle	value (degrees)
O1-N2-O3	124.8
O1-N2-C4	118.7
O3-N2-C4	116.5
N2-C4-C5	112.5
C4-C5-C6	114.4
C5-C6-S7	111.4
C6-S7-O8	109.3
C6-S7-O9	107.5
C6-S7-C10	104.3
O8-S7-O9	118.6
O8-S7-C10	109.1
O9-S7-C10	107.0
S7-C10-C11	109.1
S7-C10-C15	115.6

### O=[N+]([O-])CCCS(=O)(=O)[C@H]1C[C@H](S)C[C@@H]1O[C@H]1CO1

bond	length (Å)
O1=N2	1.220
N2-O3	1.225
N2-C4	1.492
C4-C5	1.522
C5-C6	1.521
C6-S7	1.778
S7=O8	1.436
S7=O9	1.436
S7-C10	1.780
C10-C11	1.529
C11-C12	1.531
C12-S13	1.822
C12-C14	1.535
C14-C15	1.548
C15-O16	1.427
O16-C17	1.370
C17-C18	1.449
C18-O19	1.450
C15-C10	1.543
O19-C17	1.428

angle	value (degrees)
O1-N2-O3	125.0
O1-N2-C4	117.9
O3-N2-C4	117.1
N2-C4-C5	110.3
C4-C5-C6	113.0
C5-C6-S7	112.2
C6-S7-O8	107.8
C6-S7-O9	108.5
C6-S7-C10	104.1
O8-S7-O9	119.7
O8-S7-C10	108.0
O9-S7-C10	107.6
S7-C10-C11	110.6
S7-C10-C15	113.6

### O=[N+]([O-])CCCS(=O)(=O)[C@H]1C[C@H](S)C[C@@H]1O[C@@H]1CO1

bond	length (Å)
O1=N2	1.219
N2-O3	1.223
N2-C4	1.499
C4-C5	1.513
C5-C6	1.523
C6-S7	1.790
S7=O8	1.437
S7=O9	1.438
S7-C10	1.783
C10-C11	1.543
C11-C12	1.530
C12-S13	1.804
C12-C14	1.525
C14-C15	1.527
C15-O16	1.423
O16-C17	1.376
C17-C18	1.449
C18-O19	1.450
C15-C10	1.540
O19-C17	1.414

angle	value (degrees)
O1-N2-O3	125.1
O1-N2-C4	117.3
O3-N2-C4	117.6
N2-C4-C5	112.4
C4-C5-C6	115.5
C5-C6-S7	114.0
C6-S7-O8	107.7
C6-S7-O9	108.5
C6-S7-C10	105.3
O8-S7-O9	119.5
O8-S7-C10	106.9
O9-S7-C10	108.1
S7-C10-C11	109.3
S7-C10-C15	111.5

### O=[N+]([O-])CCO[C@@H]1CC[C@H](NS(=O)(=O)c2nnn[nH]2)CC1

bond	length (Å)
O1=N2	1.222
N2-O3	1.219
N2-C4	1.496
C4-C5	1.507
C5-O6	1.406
O6-C7	1.429
C7-C8	1.519
C8-C9	1.526
C9-C10	1.522
C10-N11	1.472
N11-S12	1.594
S12=O13	1.426
S12=O14	1.418
S12-C15	1.770
C15:N16	1.312
N16:N17	1.361
N17:N18	1.292
N18:N19	1.339
C10-C20	1.522
C20-C21	1.526
C21-C7	1.525
N19:C15	1.338

angle	value (degrees)
O1-N2-O3	125.3
O1-N2-C4	116.8
O3-N2-C4	117.9
N2-C4-C5	108.5
C4-C5-O6	106.7
C5-O6-C7	114.3
O6-C7-C8	106.3
O6-C7-C21	111.0
C8-C7-C21	110.9
C7-C8-C9	111.5
C8-C9-C10	110.4
C9-C10-N11	110.4
C9-C10-C20	111.5
N11-C10-C20	109.9